Conformers, computed (gas phase, atoms numbered as in the SMILES, hydrogens last, ±0.004 eV)

**C=C[C@H](O/C=C\Cl)S(C)(=O)=O**

conformer: shape | ΔE (eV)
1: C1-C2-C3-O4 0°; C2-C3-O4-C5 157°; C3-O4-C5-C6 -180°; C2-C3-S8-C9 65° | 0.000
2: C1-C2-C3-O4 0°; C2-C3-O4-C5 158°; C3-O4-C5-C6 173°; C2-C3-S8-C9 67° | 0.000
3: C1-C2-C3-O4 -160°; C2-C3-O4-C5 160°; C3-O4-C5-C6 171°; C2-C3-S8-C9 58° | 0.078
4: C1-C2-C3-O4 -15°; C2-C3-O4-C5 -61°; C3-O4-C5-C6 -173°; C2-C3-S8-C9 178° | 0.100
5: C1-C2-C3-O4 -114°; C2-C3-O4-C5 -53°; C3-O4-C5-C6 -163°; C2-C3-S8-C9 172° | 0.128

**CCc1cc(P(C)C)c(C(C)(C)C)cc1[C@H](C)c1cccnc1**

1: C1-C2-C3-C4 -91°; C4-C5-P6-C7 -49°; C5-C9-C10-C11 61°; C14-C15-C16-C17 22°; C15-C16-C18-C19 43° | 0.000
2: C1-C2-C3-C4 93°; C4-C5-P6-C7 -50°; C5-C9-C10-C11 -62°; C14-C15-C16-C17 84°; C15-C16-C18-C19 113° | 0.020
3: C1-C2-C3-C4 -91°; C4-C5-P6-C7 -54°; C5-C9-C10-C11 -61°; C14-C15-C16-C17 21°; C15-C16-C18-C19 -146° | 0.026
4: C1-C2-C3-C4 -76°; C4-C5-P6-C7 -47°; C5-C9-C10-C11 -63°; C14-C15-C16-C17 -107°; C15-C16-C18-C19 -58° | 0.057